Pair of linked rings of single atoms of S and Zn, Zn4S20, calculated

Start (Å):
S 4.69 0.01 0.10
Zn 3.98 2.27 0.02
S 2.29 3.90 0.01
Zn -0.03 4.53 0.12
S -2.32 4.12 -0.04
S -3.93 2.23 -0.02
S -4.53 -0.05 0.04
S -3.94 -2.22 -0.07
S -2.44 -4.28 0.05
S 0.07 -4.52 0.06
S 2.33 -3.74 -0.11
S 3.95 -2.28 -0.05
S 9.48 -0.03 0.01
S 8.72 0.02 2.33
S 6.88 -0.03 3.85
S 4.74 -0.07 4.61
Zn 2.38 0.05 4.10
S 0.87 0.08 2.18
S 0.22 -0.05 0.02
S 0.73 0.00 -2.21
Zn 2.36 0.05 -4.20
S 4.85 0.03 -4.53
S 6.94 -0.08 -3.88
S 8.70 -0.09 -2.28

Relaxed: Zn4S18 and S2
Energy released: 2576 kJ/mol, ±2%

Heated to 2200 K, 1.5 ps at each temperature: Zn4S16 and 2 S2